# Enthalpies of homolysis (computed, gas phase, 298.15 K, some bonds left out, machine-learned potential, ±0.5 kcal/mol)

## CC(=O)OCC(=O)OO

| bond | radicals formed | enthalpy of homolysis (kcal/mol) |
| --- | --- | --- |
| C-O | acetyl radical, C[C]=O + [O]CC(=O)OO | 101.5 |
| C-H | [CH2]C(=O)OCC(=O)OO + hydrogen atom, [H] | 98.8 |
| C-C | methyl radical, [CH3] + O=[C]OCC(=O)OO | 97.2 |
| O-H | CC(=O)OCC(=O)O[O] + hydrogen atom, [H] | 96.2 |
| C-H | CC(=O)O[CH]C(=O)OO + hydrogen atom, [H] | 92.4 |
| C-O | CC([O])=O + [CH2]C(=O)OO | 81.3 |
| C-O | CC(=O)OC[C]=O + [O]O | 81.0 |
| O-O | CC(=O)OCC([O])=O + hydroxyl radical, [OH] | 46.2 |

## CSc1ccc(C2CC2)o1

| bond | radicals formed | enthalpy of homolysis (kcal/mol) |
| --- | --- | --- |
| C-C | CSc1cc[c]o1 + [CH]1CC1 | 121.5 |
| C-H | CSc1[c]cc(C2CC2)o1 + hydrogen atom, [H] | 119.9 |
| C-H | CSc1c[c]c(C2CC2)o1 + hydrogen atom, [H] | 119.7 |
| C-H | CSc1ccc(C2[CH]C2)o1 + hydrogen atom, [H] | 108.7 |
| C-H | CSc1ccc([C]2CC2)o1 + hydrogen atom, [H] | 95.8 |
| C-H | [CH2]Sc1ccc(C2CC2)o1 + hydrogen atom, [H] | 95.5 |
| C-S | C[S] + [c]1ccc(C2CC2)o1 | 94.2 |
| C-S | methyl radical, [CH3] + [S]c1ccc(C2CC2)o1 | 57.5 |

## CS(=O)(=O)CC(=O)CBr

| bond | radicals formed | enthalpy of homolysis (kcal/mol) |
| --- | --- | --- |
| C-H | [CH2]S(=O)(=O)CC(=O)CBr + hydrogen atom, [H] | 104.8 |
| C-H | CS(=O)(=O)[CH]C(=O)CBr + hydrogen atom, [H] | 99.5 |
| C-H | CS(=O)(=O)CC(=O)[CH]Br + hydrogen atom, [H] | 91.7 |
| C-C | [CH2]S(C)(=O)=O + O=[C]CBr | 85.4 |
| C-C | CS(=O)(=O)C[C]=O + [CH2]Br | 84.7 |
| C-S | methyl radical, [CH3] + O=C(CBr)C[S](=O)=O | 74.5 |
| C-S | C[S](=O)=O + [CH2]C(=O)CBr | 65.0 |
| C-Br | [CH2]C(=O)CS(C)(=O)=O + bromine atom, [Br] | 62.4 |

## C=CC(OC=CC(N)=O)c1ccc([N+](=O)[O-])cc1

| bond | radicals formed | enthalpy of homolysis (kcal/mol) |
| --- | --- | --- |
| C-H | C=CC(OC=CC(N)=O)c1c[c]c([N+](=O)[O-])cc1 + hydrogen atom, [H] | 115.6 |
| C-H | C=CC(OC=CC(N)=O)c1[c]cc([N+](=O)[O-])cc1 + hydrogen atom, [H] | 113.4 |
| C-H | [CH]=CC(OC=CC(N)=O)c1ccc([N+](=O)[O-])cc1 + hydrogen atom, [H] | 111.5 |
| C-H | C=CC(OC=[C]C(N)=O)c1ccc([N+](=O)[O-])cc1 + hydrogen atom, [H] | 111.3 |
| N-H | C=CC(OC=CC([NH])=O)c1ccc([N+](=O)[O-])cc1 + hydrogen atom, [H] | 111.1 |
| C-H | C=[C]C(OC=CC(N)=O)c1ccc([N+](=O)[O-])cc1 + hydrogen atom, [H] | 109.9 |
| C-H | C=CC(O[C]=CC(N)=O)c1ccc([N+](=O)[O-])cc1 + hydrogen atom, [H] | 109.7 |
| C-O | C=CC([O])c1ccc([N+](=O)[O-])cc1 + [CH]=CC(N)=O | 103.3 |
| C-C | [CH]=COC(C=C)c1ccc([N+](=O)[O-])cc1 + N[C]=O | 101.5 |
| C-N | C=CC(OC=C[C]=O)c1ccc([N+](=O)[O-])cc1 + amino radical, [NH2] | 97.2 |
| C-C | C=C[CH]OC=CC(N)=O + O=[N+]([O-])c1cc[c]cc1 | 87.2 |
| C-C | vinyl radical, [CH]=C + NC(=O)C=CO[CH]c1ccc([N+](=O)[O-])cc1 | 85.9 |
| C-H | C=C[C](OC=CC(N)=O)c1ccc([N+](=O)[O-])cc1 + hydrogen atom, [H] | 76.8 |
| C-O | C=C[CH]c1ccc([N+](=O)[O-])cc1 + NC(=O)C=C[O] | 41.7 |

## COC(=O)C1COC(CO)C1

| bond | radicals formed | enthalpy of homolysis (kcal/mol) |
| --- | --- | --- |
| O-H | COC(=O)C1COC(C[O])C1 + hydrogen atom, [H] | 107.8 |
| C-O | methoxy radical, C[O] + O=[C]C1COC(CO)C1 | 102.0 |
| C-H | [CH2]OC(=O)C1COC(CO)C1 + hydrogen atom, [H] | 100.0 |
| C-H | COC(=O)C1[CH]C(CO)OC1 + hydrogen atom, [H] | 99.1 |
| C-O | [CH2]C1CC(C(=O)OC)CO1 + hydroxyl radical, [OH] | 97.6 |
| C-H | COC(=O)C1CO[C](CO)C1 + hydrogen atom, [H] | 94.4 |
| C-H | COC(=O)C1[CH]OC(CO)C1 + hydrogen atom, [H] | 94.3 |
| C-H | COC(=O)C1COC([CH]O)C1 + hydrogen atom, [H] | 93.7 |
| C-C | CO[C]=O + OCC1C[CH]CO1 | 92.4 |
| C-H | COC(=O)[C]1COC(CO)C1 + hydrogen atom, [H] | 91.8 |
| C-O | methyl radical, [CH3] + [O]C(=O)C1COC(CO)C1 | 89.4 |
| C-C | COC(=O)C1C[CH]OC1 + [CH2]O | 86.2 |

## CC(F)c1ccc(C#N)cc1

| bond | radicals formed | enthalpy of homolysis (kcal/mol) |
| --- | --- | --- |
| C-C | CC(F)c1cc[c]cc1 + [C]#N | 133.9 |
| C-H | CC(F)c1c[c]c(C#N)cc1 + hydrogen atom, [H] | 114.5 |
| C-H | CC(F)c1[c]cc(C#N)cc1 + hydrogen atom, [H] | 113.1 |
| C-H | [CH2]C(F)c1ccc(C#N)cc1 + hydrogen atom, [H] | 103.6 |
| C-C | C[CH]F + N#Cc1cc[c]cc1 | 103.2 |
| C-F | C[CH]c1ccc(C#N)cc1 + fluorine atom, [F] | 100.6 |
| C-H | C[C](F)c1ccc(C#N)cc1 + hydrogen atom, [H] | 85.5 |
| C-C | methyl radical, [CH3] + N#Cc1ccc([CH]F)cc1 | 79.5 |

## CCC=CC(C)=O

| bond | radicals formed | enthalpy of homolysis (kcal/mol) |
| --- | --- | --- |
| C-H | CCC=[C]C(C)=O + hydrogen atom, [H] | 109.4 |
| C-H | CC[C]=CC(C)=O + hydrogen atom, [H] | 107.2 |
| C-H | [CH2]CC=CC(C)=O + hydrogen atom, [H] | 102.1 |
| C-C | ethyl radical, [CH2]C + [CH]=CC(C)=O | 100.8 |
| C-C | [CH]=CCC + acetyl radical, C[C]=O | 97.1 |
| C-H | [CH2]C(=O)C=CCC + hydrogen atom, [H] | 96.3 |
| C-C | CCC=C[C]=O + methyl radical, [CH3] | 83.8 |
| C-H | C[CH]C=CC(C)=O + hydrogen atom, [H] | 81.3 |
| C-C | methyl radical, [CH3] + [CH2]C=CC(C)=O | 72.7 |

## CC(O)C(=O)OCCN

| bond | radicals formed | enthalpy of homolysis (kcal/mol) |
| --- | --- | --- |
| O-H | CC([O])C(=O)OCCN + hydrogen atom, [H] | 110.3 |
| C-H | [CH2]C(O)C(=O)OCCN + hydrogen atom, [H] | 102.8 |
| C-O | CC(O)[C]=O + NCC[O] | 101.1 |
| N-H | CC(O)C(=O)OCC[NH] + hydrogen atom, [H] | 100.7 |
| C-H | CC(O)C(=O)O[CH]CN + hydrogen atom, [H] | 98.9 |
| C-O | CC(O)C([O])=O + [CH2]CN | 92.7 |
| C-C | C[CH]O + NCCO[C]=O | 89.9 |
| C-O | C[CH]C(=O)OCCN + hydroxyl radical, [OH] | 89.5 |
| C-H | CC(O)C(=O)OC[CH]N + hydrogen atom, [H] | 88.8 |
| C-N | [CH2]COC(=O)C(C)O + amino radical, [NH2] | 86.9 |
| C-C | [CH2]OC(=O)C(C)O + [CH2]N | 83.4 |
| C-H | C[C](O)C(=O)OCCN + hydrogen atom, [H] | 82.1 |
| C-C | methyl radical, [CH3] + NCCOC(=O)[CH]O | 76.3 |